Bonds broken and formed, calculated (gas phase, 298.15 K, bond dissociation enthalpies in kJ/mol, ±2 kJ/mol):

CC(C)(C)c1ncccc1N + Cl (hydrogen chloride) -> CC(C)(C)Cl + Nc1cccnc1 (3-aminopyridine)
Broken: C-C in CC(C)(C)c1ncccc1N 379.8, Cl-H in Cl (hydrogen chloride) 431.1
Formed: C-Cl in CC(C)(C)Cl 357.3, C-H in Nc1cccnc1 (3-aminopyridine) 444.6
ΔH = 810.9 - 801.9 = 9.0 kJ/mol

CC(C)c1ccccn1 (2-isopropylpyridine) + [H][H] (hydrogen) -> c1ccncc1 (pyridine) + CCC (propane)
Broken: C-C in CC(C)c1ccccn1 (2-isopropylpyridine) 409.4, H-H in [H][H] (hydrogen) 435.4
Formed: C-H in c1ccncc1 (pyridine) 448.8, C-H in CCC (propane) 411.8
ΔH = 844.8 - 860.6 = -15.8 kJ/mol

CC(C)c1cccnc1 (3-isopropylpyridine) + OO (hydrogen peroxide) -> O (water) + CC(C)c1cnccc1O
Broken: H-C in CC(C)c1cccnc1 (3-isopropylpyridine) 465.6, O-O in OO (hydrogen peroxide) 209.5
Formed: H-O in O (water) 496.4, C-O in CC(C)c1cnccc1O 464.7
ΔH = 675.1 - 961.1 = -286.0 kJ/mol